**Conformers (computed, isolated molecules, atoms numbered as in the SMILES, hydrogens last, from a machine-learned potential, ±0.004 eV)**

O=C1NC(=O)[C@@H](c2ccc(F)cc2)[C@H]1[C@@H]1CO1:

conformer	shape	energy above the lowest (eV)
1	C4-C6-C7-C8 40°; C6-C14-C15-C16 146°	0.000
2	C4-C6-C7-C8 54°; C6-C14-C15-C16 -75°	0.127
3	C4-C6-C7-C8 30°; C6-C14-C15-C16 -93°	0.128
4	C4-C6-C7-C8 -142°; C6-C14-C15-C16 32°	0.187
5	C4-C6-C7-C8 11°; C6-C14-C15-C16 23°	0.222

C=C[C@@H](C)S/C=C\NC(C)=O:

conformer	shape	energy above the lowest (eV)
1	C1-C2-C3-C4 134°; C2-C3-S5-C6 67°; C3-S5-C6-C7 -103°; C6-C7-N8-C9 177°; C7-N8-C9-C10 -176°	0.000
2	C1-C2-C3-C4 121°; C2-C3-S5-C6 -65°; C3-S5-C6-C7 98°; C6-C7-N8-C9 -178°; C7-N8-C9-C10 178°	0.031
3	C1-C2-C3-C4 120°; C2-C3-S5-C6 -66°; C3-S5-C6-C7 99°; C6-C7-N8-C9 -178°; C7-N8-C9-C10 179°	0.032
4	C1-C2-C3-C4 123°; C2-C3-S5-C6 179°; C3-S5-C6-C7 -107°; C6-C7-N8-C9 179°; C7-N8-C9-C10 179°	0.070
5	C1-C2-C3-C4 125°; C2-C3-S5-C6 62°; C3-S5-C6-C7 -178°; C6-C7-N8-C9 -178°; C7-N8-C9-C10 -179°	0.080

COC(=O)c1ccc2c(c1)C[C@@H](C(F)(F)F)S2:

conformer	shape	energy above the lowest (eV)
1	C1-O2-C3-O4 0°; O2-C3-C5-C6 0°; C11-C12-C13-F14 178°	0.000
2	C1-O2-C3-O4 0°; O2-C3-C5-C6 180°; C11-C12-C13-F14 57°	0.005
3	C1-O2-C3-O4 0°; O2-C3-C5-C6 1°; C11-C12-C13-F14 178°	0.036
4	C1-O2-C3-O4 0°; O2-C3-C5-C6 -180°; C11-C12-C13-F14 -62°	0.041

FC(F)(F)Oc1cccc2cc(Cc3ccccc3)ccc12:

conformer	shape	energy above the lowest (eV)
1	F1-C2-O5-C6 55°; C2-O5-C6-C7 80°; C11-C12-C13-C14 -1°; C12-C13-C14-C15 93°	0.000
2	F1-C2-O5-C6 173°; C2-O5-C6-C7 79°; C11-C12-C13-C14 120°; C12-C13-C14-C15 124°	0.001
3	F1-C2-O5-C6 -66°; C2-O5-C6-C7 80°; C11-C12-C13-C14 -119°; C12-C13-C14-C15 58°	0.001
4	F1-C2-O5-C6 176°; C2-O5-C6-C7 81°; C11-C12-C13-C14 -11°; C12-C13-C14-C15 95°	0.002
5	F1-C2-O5-C6 59°; C2-O5-C6-C7 3°; C11-C12-C13-C14 -126°; C12-C13-C14-C15 57°	0.016

COC[C@@H](C=O)Cc1ccco1:

conformer	shape	energy above the lowest (eV)
1	C1-O2-C3-C4 -178°; O2-C3-C4-C5 -64°; C3-C4-C5-O6 137°; C3-C4-C7-C8 58°; C4-C7-C8-C9 -116°	0.000
2	C1-O2-C3-C4 178°; O2-C3-C4-C5 178°; C3-C4-C5-O6 -8°; C3-C4-C7-C8 -58°; C4-C7-C8-C9 108°	0.022
3	C1-O2-C3-C4 -177°; O2-C3-C4-C5 -62°; C3-C4-C5-O6 140°; C3-C4-C7-C8 67°; C4-C7-C8-C9 99°	0.040
4	C1-O2-C3-C4 -180°; O2-C3-C4-C5 61°; C3-C4-C5-O6 120°; C3-C4-C7-C8 63°; C4-C7-C8-C9 -121°	0.049
5	C1-O2-C3-C4 -178°; O2-C3-C4-C5 66°; C3-C4-C5-O6 144°; C3-C4-C7-C8 -53°; C4-C7-C8-C9 -90°	0.053

CC(=O)[C@@H]1CNC[C@@H]2SCC[C@@]21C(F)F:

conformer	shape	energy above the lowest (eV)
1	C1-C2-C4-C5 -115°; C11-C12-C13-F14 -66°; C2 on C4 equatorial; S9 on C8 equatorial; C11 on C12 axial; C13 on C12 equatorial	0.000
2	C1-C2-C4-C5 -72°; C11-C12-C13-F14 -177°	0.152
3	C1-C2-C4-C5 -49°; C11-C12-C13-F14 174°; C2 on C4 equatorial; S9 on C8 equatorial; C11 on C12 axial; C13 on C12 equatorial	0.192
4	C1-C2-C4-C5 74°; C11-C12-C13-F14 -66°; C2 on C4 equatorial; S9 on C8 equatorial; C11 on C12 axial; C13 on C12 equatorial	0.193
5	C1-C2-C4-C5 -134°; C11-C12-C13-F14 -61°	0.227